Conformers, computed (gas phase, atoms numbered as in the SMILES, hydrogens last, ±0.004 eV):

Cc1cccc(C(C)C)c1C(F)F

conformer	shape	relative energy (eV)
1	C5-C6-C7-C8 -102°; C6-C10-C11-F12 126°	0.000
2	C5-C6-C7-C8 25°; C6-C10-C11-F12 -128°	0.003
3	C5-C6-C7-C8 -113°; C6-C10-C11-F12 -128°	0.071
4	C5-C6-C7-C8 -17°; C6-C10-C11-F12 -28°	0.086

Cc1cccc(C(C)C)c1/C=N\O

conformer	shape	relative energy (eV)
1	C5-C6-C7-C8 -60°; C6-C10-C11-N12 -67°; C11-N12-O13-H28 -178°	0.000
2	C5-C6-C7-C8 -58°; C6-C10-C11-N12 90°; C11-N12-O13-H28 180°	0.019
3	C5-C6-C7-C8 121°; C6-C10-C11-N12 -104°; C11-N12-O13-H28 179°	0.073